## Computed vibrations of COc1ccc([C@H](O)/C=C/B(O)O)cc1, C10H13BO4 (isolated molecules, harmonic)

Frequencies (harmonic, cm-1): 18, 25, 35, 79, 114, 126, 131, 180, 215, 256, 287, 304, 319, 337, 370, 416, 426, 458, 505, 508, 517, 554, 589, 596, 642, 669, 730, 762, 824, 829, 841, 849, 890, 959, 980, 1015, 1019, 1031, 1036, 1064, 1084, 1115, 1131, 1183, 1191, 1208, 1214, 1215, 1245, 1288, 1313, 1336, 1339, 1360, 1391, 1412, 1433, 1449, 1480, 1506, 1518, 1556, 1632, 1666, 1688, 3008, 3021, 3089, 3110, 3131, 3157, 3171, 3206, 3209, 3223, 3837, 3858, 3888
Zero-point energy: 140.6 kcal/mol
Entropy at 298.15 K (vibrations below 60 cm^-1 counted as 60): 515.2 J/(mol K)
Rotational constants (GHz): 1.214, 0.232, 0.212